Tautomeric equilibria (computed, gas phase, 298.15 K, ±0.3 kcal/mol)

| tautomer A | tautomer B | ΔH (A to B) (kcal/mol) | ΔG (A to B) (kcal/mol) |
| --- | --- | --- | --- |
| N#Cc1cnc[nH]1 | N#Cc1c[nH]cn1 | -0.7 | -0.7 |